# Calculated bond dissociation enthalpy by substituent (gas phase, 298.15 K, ±1.9 kJ/mol)

substituent	molecule	product	bond dissociation enthalpy (kJ/mol)
4-(trifluoromethyl)phenyl	O=C(O)CC(=O)C(O)c1ccc(C(F)(F)F)cc1	O=C(O)CC(=O)[C](O)c1ccc(C(F)(F)F)cc1 + [H]	317.9
H	O=C(O)CC(=O)CO	O=C(O)CC(=O)[CH]O + [H]	334.2
phenoxy	O=C(O)CC(=O)C(O)Oc1ccccc1	O=C(O)CC(=O)[C](O)Oc1ccccc1 + [H]	335.5
chloro	O=C(O)CC(=O)C(O)Cl	O=C(O)CC(=O)[C](O)Cl + [H]	347.4
difluoromethyl	O=C(O)CC(=O)C(O)C(F)F	O=C(O)CC(=O)[C](O)C(F)F + [H]	348.8